Computed conformers (gas phase, atoms numbered as in the SMILES, hydrogens last, machine-learned potential, ±0.4 kJ/mol)

CNC(=O)CC(N)=O:

conformer,shape,relative energy (kJ/mol)
1,C1-N2-C3-O4 -1°; N2-C3-C5-C6 -128°; C3-C5-C6-N7 -43°; C5-C6-N7-H15 14°; hydrogen bond N7-H···O4 2.01 Å,0.0
2,C1-N2-C3-O4 -1°; N2-C3-C5-C6 -130°; C3-C5-C6-N7 -42°; C5-C6-N7-H15 176°; hydrogen bond N7-H···O4 2.00 Å,0.3
3,C1-N2-C3-O4 2°; N2-C3-C5-C6 35°; C3-C5-C6-N7 131°; C5-C6-N7-H15 -4°; hydrogen bond N2-H···O8 1.98 Å,1.7
4,C1-N2-C3-O4 -178°; N2-C3-C5-C6 -119°; C3-C5-C6-N7 -47°; C5-C6-N7-H15 175°; hydrogen bond N7-H···O4 2.04 Å,12.9

N#CCOc1cccc(S)c1:

conformer,shape,relative energy (kJ/mol)
1,C2-C3-O4-C5 -74°; C3-O4-C5-C6 4°; C8-C9-S10-H17 180°,0.0
2,C2-C3-O4-C5 73°; C3-O4-C5-C6 -3°; C8-C9-S10-H17 1°,0.0
3,C2-C3-O4-C5 73°; C3-O4-C5-C6 175°; C8-C9-S10-H17 160°,0.4
4,C2-C3-O4-C5 -73°; C3-O4-C5-C6 -176°; C8-C9-S10-H17 1°,0.6

Cl[N@@]1C[C@@H]1C1CCC1:

conformer,shape,relative energy (kJ/mol)
1,C3-C4-C5-C6 -33°,0.0
2,C3-C4-C5-C6 -158°,2.5
3,C3-C4-C5-C6 -145°,4.2
4,C3-C4-C5-C6 80°,4.8
5,C3-C4-C5-C6 -160°,5.1